Reaction energies, computed (gas phase, 298.15 K, ±0.03 eV)

| reaction | ΔH (eV) |
| --- | --- |
| CC(CC1CC1)C1CC1 + methane (C) = isopropylcyclopropane (CC(C)C1CC1) + methylcyclopropane (CC1CC1) | 0.123 |
| CC(CC1CC1)C1CC1 + hydrogen ([H][H]) = CCCC(C)CC1CC1 | -1.515 |
| CC(CC1CC1)C1CC1 + chlorine (ClCl) = CC(CC1CC1)C1(Cl)CC1 + hydrogen chloride (Cl) | -1.350 |
| CC(CC1CC1)C1CC1 + hydrogen ([H][H]) = CCCCC(C)C1CC1 | -1.548 |
| CC(CC1CC1)N(C)C + chlorine (ClCl) = CN(C)C(C)(Cl)CC1CC1 + hydrogen chloride (Cl) | -1.629 |
| CC(CC1CC1)N(C)C + methane (C) = ethylcyclopropane (CCC1CC1) + CCN(C)C | 0.153 |
| CC(CC1CC1)N(C)C + hydrogen ([H][H]) = CC(C)CC(C)N(C)C | -1.637 |
| CC(CC1CC1)N(C)C + methane (C) = CC(C)N(C)C + methylcyclopropane (CC1CC1) | 0.130 |
| CC(CC1CC1)OP(=O)(O)O + hydrogen ([H][H]) = CC(C)CC(C)OP(=O)(O)O | -1.643 |
| CC(CC1CC1)OP(=O)(O)O + hydrogen ([H][H]) = CCCCC(C)OP(=O)(O)O | -1.532 |
| CC(CC1CC1)OP(=O)(O)O + water (O) = CC(O)CC1CC1 + phosphoric acid (O=P(O)(O)O) | 0.143 |
| CC(CC1CC1)OP(=O)(O)O + chlorine (ClCl) = CC(CC1CC1Cl)OP(=O)(O)O + hydrogen chloride (Cl) | -1.203 |
| CC(CC1CC1)OS(C)(=O)=O + water (O) = CC(O)CC1CC1 + CS(=O)(=O)O | 0.205 |
| CC(CC1CC1)OS(C)(=O)=O + methane (C) = ethylcyclopropane (CCC1CC1) + CCOS(C)(=O)=O | 0.313 |
| CC(CC1CC1)OS(C)(=O)=O + chlorine (ClCl) = CS(=O)(=O)OC(CCl)CC1CC1 + hydrogen chloride (Cl) | -1.167 |
| CC(CC1CC1)OS(C)(=O)=O + hydrogen ([H][H]) = CC(C)CC(C)OS(C)(=O)=O | -1.640 |